## Geometry and vibrations of CC[C@H]1C[C@@H](C(=O)O)OC1=O, C7H10O4, calculated (isolated molecules, Å, at the energy minimum)

Frequencies (harmonic, cm-1): 48, 71, 86, 108, 160, 214, 237, 316, 333, 385, 412, 518, 582, 614, 664, 677, 717, 752, 791, 825, 884, 955, 974, 1000, 1004, 1085, 1100, 1154, 1159, 1172, 1213, 1242, 1266, 1305, 1315, 1344, 1351, 1367, 1396, 1410, 1424, 1497, 1503, 1511, 1515, 1849, 1868, 3019, 3038, 3045, 3057, 3080, 3092, 3115, 3126, 3152, 3724
Zero-point energy: 107.0 kcal/mol
Entropy at 298.15 K (vibrations below 60 cm^-1 counted as 60): 428.3 J/(mol K)
Rotational constants (GHz): 1.827, 0.731, 0.564

21
C7H10O4
O -0.9170 -0.9315 1.6119
O 2.1059 0.2815 3.0050
C 0.9495 0.0330 2.8168
H -1.6740 0.0513 -2.2031
C -0.3373 -0.4609 -0.6246
C 0.7725 0.0495 0.2871
C 0.3029 0.7239 -2.7586
H -0.0468 1.3880 -3.5462
C 0.5032 -0.7212 1.5788
H 1.1815 1.1816 -2.3044
C -0.7902 0.4784 -1.7298
H 0.6157 -0.2116 -3.2233
H 0.6511 1.1207 0.4603
O -2.6191 -0.8907 0.1552
H 1.0010 -1.6912 1.5778
C -1.4505 -0.7773 0.3549
H 1.7778 -0.1271 -0.0809
H -0.8635 0.0887 3.3087
O -0.0199 0.4132 3.6545
H -1.1030 1.4230 -1.2794
H -0.0398 -1.4214 -1.0606